# Deprotonation enthalpies, calculated (gas phase, 298.15 K, machine-learned potential, ±2 kJ/mol)

## C#Cc1cn[nH]c1[N+](=O)[O-]

ion formed	atom	deprotonation enthalpy (kJ/mol)
C#Cc1cn[n-]c1[N+](=O)[O-]	N	1364.6
[C-]#Cc1cn[nH]c1[N+](=O)[O-]	C	1509.3

## CN(C)COCS

ion formed	atom	deprotonation enthalpy (kJ/mol)
CN(C)COC[S-]	S	1457.3

## NCCNC(=O)OCC=O

ion formed	atom	deprotonation enthalpy (kJ/mol)
NCC[N-]C(=O)OCC=O	N	1454.4
NCCNC(=O)O[CH-]C=O	C	1474.5